Acidities (computed, isolated molecules, 298.15 K, ±0.5 kcal/mol):

**CCCCCCS**

{"ion_formed": "CCCCCC[S-]", "atom": "S", "deprotonation_enthalpy_kcal_per_mol": 354.0}

**CCCCCP(=O)(O)O**

{"ion_formed": "CCCCCP(=O)([O-])O", "atom": "O", "deprotonation_enthalpy_kcal_per_mol": 331.7}

**CCCCP(=O)(O)O**

{"ion_formed": "CCCCP(=O)([O-])O", "atom": "O", "deprotonation_enthalpy_kcal_per_mol": 332.1}

**CN(C)CCCCC=O**

{"ion_formed": "CN(C)CCC[CH-]C=O", "atom": "C", "deprotonation_enthalpy_kcal_per_mol": 363.8}

**CN(C)CCCCCN**

{"ion_formed": "CN(C)CCCCC[NH-]", "atom": "N", "deprotonation_enthalpy_kcal_per_mol": 392.2}

**CN(C)CCCCS**

{"ion_formed": "CN(C)CCCC[S-]", "atom": "S", "deprotonation_enthalpy_kcal_per_mol": 352.6}

**COC(=O)CCCCF**

{"ion_formed": "COC(=O)[CH-]CCCF", "atom": "C", "deprotonation_enthalpy_kcal_per_mol": 365.8}